Geometry and vibrations, computed (gas phase, Å, at the energy minimum)

N[C@H]1CC[C@H]2[C@H]1OCC[C@H]2C(=O)Oc1nnsn1, C10H14N4O3S:

32
C10H14N4O3S
O -1.237 1.484 -1.902
H 1.046 1.589 -1.335
H 2.817 0.003 -1.260
H 1.667 0.851 0.865
C 0.505 -0.846 2.455
H -0.127 0.972 3.443
C -2.494 1.332 -2.379
H -1.375 1.005 0.744
C -0.456 0.351 2.612
C 0.713 0.478 0.488
N -3.955 1.158 -3.991
H 2.487 -1.223 2.730
H 1.784 -0.487 4.006
C 1.845 -0.416 -1.527
C 0.614 -0.970 0.945
N -3.536 1.301 -1.585
H -0.276 2.200 1.407
C -0.571 0.294 -1.642
N -2.693 1.255 -3.725
C 0.775 0.575 -1.042
S -4.809 1.167 -2.571
H -0.320 -1.408 0.563
H 2.591 -2.405 -1.171
N 1.821 -0.508 2.995
H -1.466 0.010 2.835
O 1.706 -1.752 0.521
C -0.425 1.132 1.267
H 0.823 -2.302 -1.260
C 1.726 -1.802 -0.901
H 1.814 -0.514 -2.613
H 0.086 -1.757 2.891
O -1.078 -0.766 -1.863

Frequencies (harmonic, cm-1): 18, 34, 52, 56, 78, 103, 127, 156, 212, 240, 254, 294, 325, 330, 360, 404, 407, 473, 485, 500, 555, 570, 600, 624, 686, 715, 723, 766, 795, 806, 840, 852, 870, 886, 891, 896, 922, 945, 982, 991, 1014, 1044, 1047, 1079, 1092, 1113, 1118, 1140, 1158, 1174, 1195, 1212, 1218, 1244, 1270, 1275, 1290, 1302, 1328, 1334, 1355, 1356, 1369, 1375, 1393, 1398, 1411, 1425, 1443, 1479, 1486, 1503, 1512, 1514, 1646, 1830, 2974, 3016, 3042, 3047, 3049, 3066, 3069, 3085, 3097, 3104, 3118, 3121, 3499, 3588
Zero-point energy: 159.9 kcal/mol
Entropy at 298.15 K (vibrations below 60 cm^-1 counted as 60): 533.9 J/(mol K)
Rotational constants (GHz): 0.857, 0.211, 0.186

O[C@@H]1CC[C@H](c2ccncc2)CC1, C11H15NO:

28
C11H15NO
H -0.333 -1.938 -1.236
H -1.013 2.660 0.804
C 3.199 -0.898 -2.116
H -0.632 -1.325 1.011
H 2.971 0.756 -0.767
C -2.026 1.002 1.692
H -1.466 0.179 -0.921
N 2.698 -1.989 -2.696
H -0.182 1.141 2.751
C 0.671 -1.604 -1.459
H 4.212 -0.634 -2.393
C -1.619 1.814 0.468
H -0.521 1.587 -1.379
H -2.513 1.660 2.419
H -1.153 -0.265 3.174
C 1.200 -0.465 -0.852
H 0.863 -0.903 1.830
C -0.829 0.975 -0.530
C 2.500 -0.116 -1.202
H -3.706 0.332 0.957
H 1.044 1.162 0.487
C -0.817 0.352 2.340
C 0.402 0.348 0.132
C -0.021 -0.485 1.346
O -2.917 -0.056 1.339
C 1.448 -2.320 -2.359
H 1.049 -3.207 -2.834
H -2.509 2.234 -0.008

Frequencies (harmonic, cm-1): 36, 67, 97, 177, 205, 250, 268, 288, 320, 386, 388, 400, 470, 495, 561, 610, 677, 693, 761, 786, 820, 828, 834, 886, 897, 926, 948, 980, 993, 1004, 1008, 1021, 1057, 1086, 1091, 1096, 1103, 1138, 1154, 1210, 1219, 1242, 1255, 1256, 1272, 1306, 1330, 1334, 1363, 1374, 1382, 1393, 1397, 1412, 1438, 1448, 1478, 1487, 1490, 1502, 1532, 1608, 1647, 3004, 3007, 3023, 3038, 3042, 3046, 3064, 3089, 3090, 3098, 3166, 3170, 3186, 3191, 3842
Zero-point energy: 153.3 kcal/mol
Entropy at 298.15 K (vibrations below 60 cm^-1 counted as 60): 436.7 J/(mol K)
Rotational constants (GHz): 2.101, 0.412, 0.400

NS(=O)(=O)c1cccc(C(F)(F)F)n1, C6H5F3N2O2S:

19
C6H5F3N2O2S
C -1.085 1.252 -0.740
N -1.893 -1.560 1.875
H 2.203 1.799 -1.334
N 0.272 -0.538 0.120
C 2.659 -0.579 -0.035
H -1.800 -0.883 2.618
F 2.843 -0.722 1.279
C 0.049 1.904 -1.203
H -2.077 1.659 -0.859
C 1.346 0.111 -0.326
H -0.034 2.852 -1.713
O -2.493 -1.961 -0.470
F 2.704 -1.791 -0.583
F 3.690 0.123 -0.512
C -0.904 0.034 -0.095
S -2.323 -0.897 0.458
C 1.296 1.324 -0.995
O -3.352 0.052 0.723
H -1.099 -2.179 1.791

Frequencies (harmonic, cm-1): 24, 34, 104, 106, 136, 207, 273, 277, 297, 328, 344, 376, 439, 445, 465, 516, 542, 573, 593, 643, 665, 677, 740, 760, 836, 843, 900, 949, 1012, 1022, 1094, 1105, 1133, 1166, 1186, 1209, 1222, 1228, 1294, 1369, 1429, 1457, 1494, 1598, 1620, 1638, 3206, 3227, 3234, 3533, 3649
Zero-point energy: 76.1 kcal/mol
Entropy at 298.15 K (vibrations below 60 cm^-1 counted as 60): 461.3 J/(mol K)
Rotational constants (GHz): 1.209, 0.380, 0.324

COC(=O)[C@H]1[C@H](NC(C)=O)CCCN1C(F)(F)F, C10H15F3N2O3:

33
C10H15F3N2O3
H 2.337 1.771 -1.224
H 0.840 2.743 0.413
F 1.844 -0.962 -2.491
F 1.329 1.011 -3.164
C 0.864 -1.700 0.152
H -4.323 1.356 -0.683
H 2.655 0.370 -0.189
C 0.915 0.018 -2.375
N -1.495 1.185 0.759
C 1.908 1.115 -0.472
N 0.722 0.473 -1.065
H -0.831 -0.458 1.773
C 1.099 -3.995 -0.170
H 1.150 -4.200 0.896
H -3.352 2.710 -0.066
H 2.106 -3.888 -0.564
C 1.473 1.915 0.743
H 0.561 -4.779 -0.689
O -3.069 -0.432 0.855
F -0.213 -0.472 -2.884
H -1.266 2.079 0.364
C -0.416 0.276 1.085
H 2.351 2.356 1.214
C -2.770 0.725 0.617
H -0.871 -0.815 -0.693
C -3.791 1.745 0.181
C 0.025 -0.472 -0.185
O 1.866 -1.695 0.826
C 0.737 1.028 1.742
O 0.350 -2.796 -0.407
H 0.343 1.617 2.570
H -4.511 1.877 0.985
H 1.433 0.296 2.148

Frequencies (harmonic, cm-1): 25, 30, 40, 49, 56, 67, 77, 134, 152, 159, 183, 214, 228, 241, 263, 294, 325, 338, 357, 418, 428, 446, 465, 469, 531, 594, 601, 619, 630, 658, 727, 754, 786, 801, 864, 888, 934, 952, 959, 975, 1009, 1032, 1049, 1060, 1072, 1080, 1116, 1144, 1173, 1176, 1185, 1209, 1224, 1236, 1252, 1270, 1300, 1308, 1331, 1361, 1367, 1390, 1396, 1402, 1410, 1417, 1436, 1480, 1480, 1487, 1494, 1497, 1499, 1506, 1517, 1543, 1747, 1781, 3031, 3046, 3058, 3064, 3069, 3093, 3096, 3122, 3134, 3139, 3142, 3150, 3153, 3187, 3651
Zero-point energy: 164.8 kcal/mol
Entropy at 298.15 K (vibrations below 60 cm^-1 counted as 60): 580.6 J/(mol K)
Rotational constants (GHz): 0.491, 0.343, 0.306